Reaction enthalpies from bond strengths, calculated (gas phase, 298.15 K, bond dissociation enthalpies in kcal/mol, machine-learned potential, ±0.5 kcal/mol):

[N-]=[N+]=CCCCCBr + ammonia (N) → NCCCCBr + diazomethane (C=[N+]=[N-]): ΔH 8.9 kcal/mol
  broken: C-C in [N-]=[N+]=CCCCCBr 85.8, N-H in ammonia (N) 107.2
  formed: C-N in NCCCCBr 85.8, C-H in diazomethane (C=[N+]=[N-]) 98.3